Calculated isomers (gas phase, 298.15 K, ±0.3 kcal/mol)

**C12H17F3N4S**

isomer	enthalpy above the lowest of these (kcal/mol)
CS/C=C\[C@]1(NCc2cc(N)cn2C(F)(F)F)CCN1	0.2
CS/C=C/[C@]1(NCc2cc(N)cn2C(F)(F)F)CCN1	0.0

**C6H12BNO5**

isomer	enthalpy above the lowest of these (kcal/mol)
C[C@H](CC(N)=O)OC(=O)CB(O)O	0.0
COC(=O)CC(=O)N(C)CB(O)O	21.6
CC(=O)NCC(=O)C[C@H](O)B(O)O	22.1
CC(=O)NC[C@H](OC(C)=O)B(O)O	9.3
COC(=O)CN(C)C(=O)CB(O)O	16.2
CN(C)CC(=O)OC(=O)CB(O)O	27.0

**C13H20N4O3**

isomer	enthalpy above the lowest of these (kcal/mol)
COC(=O)c1ccc([C@H](O)N2CCC[C@H](N)[C@@H]2N)cn1	5.3
COC(=O)c1ccc([C@H](O)N2CCC[C@@H](N)[C@H]2N)cn1	0.0
COC(=O)c1ccc([C@H](O)N2CCC[C@@H](N)[C@@H]2N)cn1	4.4
COC(=O)c1ccc([C@H](O)N2CCC[C@H](N)[C@H]2N)cn1	4.3

**C17H26N2O2S**

isomer	enthalpy above the lowest of these (kcal/mol)
N#C[C@]1(C(=O)NC2CCCCCC2)CC[C@H]2COCS[C@@H]2C1	1.9
N#C[C@]1(C(=O)NC2CCCCCC2)CC[C@H]2COCS[C@H]2C1	1.4
N#C[C@]1(C(=O)NC2CCCCCC2)CC[C@@H]2COCS[C@H]2C1	0.0
N#C[C@]1(C(=O)NC2CCCCCC2)CC[C@@H]2COCS[C@@H]2C1	4.5